Vibrations, calculated (gas phase, harmonic)

**CC(=O)c1nc(C(C)C)c[nH]1, C8H12N2O**

Vibrational wavenumbers, cm⁻¹: 39, 59, 89, 116, 124, 194, 220, 229, 269, 317, 371, 420, 481, 504, 548, 632, 632, 692, 706, 737, 794, 900, 934, 963, 976, 996, 1004, 1048, 1085, 1105, 1142, 1154, 1194, 1255, 1319, 1344, 1356, 1395, 1400, 1417, 1426, 1468, 1475, 1488, 1493, 1499, 1507, 1512, 1541, 1596, 1735, 3035, 3036, 3038, 3058, 3113, 3116, 3119, 3123, 3131, 3172, 3274, 3656
Zero-point energy: 507 kJ/mol
Entropy at 298.15 K (vibrations below 60 cm^-1 counted as 60): 444.3 J/(mol K)
Rotational constants (GHz): 2.267, 0.641, 0.561

**CC(=O)c1nc(C)c[nH]1, C6H8N2O**

Vibrational wavenumbers, cm⁻¹: 59, 102, 112, 148, 155, 293, 330, 365, 512, 548, 627, 630, 668, 702, 724, 780, 963, 992, 1009, 1018, 1048, 1069, 1106, 1162, 1277, 1312, 1385, 1418, 1424, 1468, 1475, 1484, 1488, 1507, 1538, 1602, 1736, 3049, 3057, 3119, 3130, 3133, 3172, 3275, 3656
Zero-point energy: 358 kJ/mol
Entropy at 298.15 K (vibrations below 60 cm^-1 counted as 60): 390.8 J/(mol K)
Rotational constants (GHz): 3.920, 1.108, 0.873

**CC(=O)c1nc(N(C)C)c[nH]1, C7H11N3O**

Vibrational wavenumbers, cm⁻¹: 53, 63, 96, 127, 135, 189, 222, 236, 265, 332, 389, 396, 455, 544, 569, 621, 623, 673, 680, 710, 744, 941, 966, 1002, 1030, 1047, 1082, 1109, 1129, 1160, 1181, 1232, 1251, 1324, 1364, 1389, 1426, 1444, 1467, 1468, 1475, 1496, 1498, 1503, 1510, 1519, 1553, 1610, 1731, 2963, 2977, 3057, 3083, 3098, 3130, 3132, 3164, 3171, 3291, 3654
Zero-point energy: 477 kJ/mol
Entropy at 298.15 K (vibrations below 60 cm^-1 counted as 60): 440.5 J/(mol K)
Rotational constants (GHz): 2.664, 0.646, 0.529

**CC(=O)c1nc([N+](=O)[O-])c[nH]1, C5H5N3O3**

Vibrational wavenumbers, cm⁻¹: 55, 69, 102, 124, 137, 248, 259, 334, 422, 506, 550, 596, 620, 650, 686, 727, 766, 836, 838, 964, 994, 1010, 1049, 1103, 1151, 1248, 1339, 1394, 1402, 1430, 1461, 1467, 1475, 1535, 1577, 1609, 1747, 3058, 3130, 3176, 3304, 3637
Zero-point energy: 292 kJ/mol
Entropy at 298.15 K (vibrations below 60 cm^-1 counted as 60): 413.9 J/(mol K)
Rotational constants (GHz): 2.927, 0.652, 0.535

**CC(C)(C)c1c[nH]c(Br)n1, C7H11BrN2**

Vibrational wavenumbers, cm⁻¹: 48, 108, 128, 214, 235, 256, 285, 290, 291, 343, 348, 400, 439, 497, 504, 604, 661, 724, 766, 844, 950, 957, 965, 966, 991, 1049, 1055, 1107, 1177, 1208, 1250, 1259, 1334, 1335, 1396, 1398, 1425, 1473, 1483, 1495, 1495, 1502, 1507, 1510, 1528, 1602, 3027, 3029, 3033, 3102, 3105, 3105, 3111, 3124, 3127, 3284, 3679
Zero-point energy: 455 kJ/mol
Entropy at 298.15 K (vibrations below 60 cm^-1 counted as 60): 425.3 J/(mol K)
Rotational constants (GHz): 2.506, 0.423, 0.393

**CC(C)(C)c1c[nH]c(C#N)n1, C8H11N3**

Vibrational wavenumbers, cm⁻¹: 46, 104, 118, 186, 221, 234, 283, 294, 311, 335, 339, 432, 457, 475, 548, 552, 572, 648, 688, 734, 791, 846, 951, 958, 966, 988, 1017, 1051, 1056, 1119, 1190, 1239, 1250, 1274, 1334, 1373, 1398, 1400, 1427, 1469, 1484, 1495, 1496, 1508, 1511, 1516, 1540, 1591, 2289, 3027, 3031, 3034, 3102, 3106, 3107, 3113, 3126, 3129, 3288, 3668
Zero-point energy: 478 kJ/mol
Entropy at 298.15 K (vibrations below 60 cm^-1 counted as 60): 423.8 J/(mol K)
Rotational constants (GHz): 2.581, 0.646, 0.582